**Vibrations, calculated (gas phase, harmonic)**

**CNCN(CC(F)(F)F)c1cnoc1CO, C8H12F3N3O2**

Frequencies (harmonic, cm-1): 28, 36, 61, 72, 78, 83, 120, 144, 170, 206, 221, 241, 268, 326, 347, 385, 407, 462, 469, 486, 505, 539, 560, 636, 669, 682, 729, 745, 783, 858, 893, 900, 935, 943, 979, 1005, 1018, 1067, 1092, 1130, 1156, 1161, 1191, 1199, 1206, 1221, 1228, 1244, 1289, 1305, 1327, 1336, 1376, 1415, 1430, 1446, 1462, 1468, 1482, 1491, 1505, 1511, 1519, 1521, 1532, 1685, 2973, 3001, 3015, 3018, 3031, 3102, 3106, 3127, 3140, 3239, 3570, 3715
Zero-point energy: 568.4 kJ/mol
Entropy at 298.15 K (vibrations below 60 cm^-1 counted as 60): 533.9 J/(mol K)
Rotational constants (GHz): 0.621, 0.444, 0.376

**CNCN(CN)c1csc(C)c1, C8H15N3S**

Frequencies (harmonic, cm-1): 38, 39, 65, 81, 95, 146, 169, 200, 231, 270, 278, 310, 364, 384, 441, 454, 483, 544, 558, 637, 659, 700, 718, 777, 813, 833, 880, 897, 910, 966, 1006, 1026, 1063, 1064, 1106, 1130, 1162, 1178, 1192, 1202, 1219, 1245, 1303, 1326, 1392, 1407, 1418, 1424, 1441, 1458, 1488, 1490, 1494, 1498, 1500, 1522, 1526, 1530, 1612, 1660, 2950, 2981, 2987, 3043, 3093, 3105, 3109, 3130, 3137, 3159, 3213, 3259, 3506, 3561, 3599
Zero-point energy: 609.2 kJ/mol
Entropy at 298.15 K (vibrations below 60 cm^-1 counted as 60): 486.6 J/(mol K)
Rotational constants (GHz): 1.539, 0.433, 0.400